# Geometry (calculated, isolated molecules, Å, at the energy minimum)

27
C8H15NO3
C 0.450 -0.929 -1.064
H -1.158 1.399 -0.339
H -0.005 -0.391 -1.900
C -2.540 2.039 3.489
H -3.282 1.422 3.991
N -1.283 0.995 1.687
H -1.595 1.968 4.022
C 2.696 -0.009 -1.707
H 2.287 0.453 -2.608
O -3.359 1.733 1.260
C -1.130 0.535 0.336
H -0.517 0.840 2.321
O 1.064 -0.012 1.068
C 0.235 -0.134 0.193
H 1.468 -3.209 -2.215
C 1.990 -2.288 -2.476
C 1.907 -1.264 -1.352
H 2.336 -1.697 -0.446
H 1.540 -1.894 -3.389
H -2.894 3.066 3.506
H -2.947 0.082 0.058
H 2.667 0.722 -0.900
C -2.438 1.590 2.058
H -0.152 -1.835 -0.948
H 3.028 -2.537 -2.698
H 3.740 -0.252 -1.903
O -2.110 -0.393 -0.041

Structure: CC(=O)N[C@H](O)C(=O)CC(C)C

18
C5H8ClNO3
H 0.921 -2.767 -1.594
H 1.794 -1.902 -2.903
O -1.791 0.321 1.580
C 0.939 -0.632 -1.424
H -1.021 -1.533 0.903
C -0.198 -0.460 -0.425
C 0.934 -1.899 -2.245
H -0.382 1.905 3.255
O -0.273 -1.657 0.303
N 0.079 0.684 0.396
Cl -0.541 -1.956 -3.243
C -0.463 2.210 2.215
H 0.945 1.175 0.251
H -1.135 -0.293 -0.964
H -1.290 2.912 2.137
C -0.791 1.001 1.384
O 1.817 0.191 -1.533
H 0.457 2.699 1.906

Structure: CC(=O)N[C@H](O)C(=O)CCl

30
C11H14N2O3
H -0.412 2.283 4.244
O -2.809 -1.142 -1.554
C 1.481 -0.033 -1.832
C -1.556 -0.030 1.249
H 1.158 1.743 4.266
H 1.908 2.095 -1.735
O 1.917 -1.173 -1.859
H -2.020 1.570 2.598
H 2.031 0.186 2.638
H 3.322 1.015 -1.790
H -2.567 -0.087 0.866
H 2.362 1.145 -0.313
H -1.591 -2.674 0.083
C -1.604 -1.274 -1.486
C -0.581 -0.893 0.751
C 0.044 0.996 2.744
H -0.143 1.199 -2.110
N 0.192 0.253 -2.149
H 1.483 -1.454 0.886
C -1.250 0.905 2.228
C -0.913 -1.918 -0.314
O -1.548 -0.182 -3.614
C 1.021 0.130 2.251
N 0.368 1.974 3.687
C 2.316 1.143 -1.402
C 0.709 -0.799 1.266
H -2.454 -0.276 -3.283
C -0.737 -0.742 -2.634
H -0.135 -1.566 -3.024
H 0.007 -2.393 -0.654

Structure: CC(=O)N[C@H](O)C(=O)Cc1ccc(N)cc1

28
C11H13NO3
H -0.214 2.257 -1.188
H 0.291 -0.634 -2.569
C -0.269 -1.870 -0.911
H 3.187 -3.559 -1.377
C -1.498 -0.177 0.422
N -0.725 1.957 1.234
H -0.533 5.025 1.931
H 0.482 0.625 0.206
C 0.592 -1.446 -1.921
O -2.104 -0.270 1.465
O -0.834 1.520 -1.089
O 0.763 3.341 0.285
H -0.535 -3.239 0.719
H -1.908 -0.671 -1.596
H 0.723 4.210 2.852
C -0.013 3.105 1.204
H -2.366 -1.910 -0.403
C 1.833 -2.053 -2.089
C 0.130 -2.907 -0.069
C -0.226 4.066 2.341
C 2.223 -3.088 -1.247
H -1.404 1.749 1.948
C -1.601 -1.192 -0.690
C -0.549 0.996 0.182
H 2.492 -1.717 -2.876
C 1.368 -3.515 -0.236
H 1.665 -4.321 0.420
H -0.971 3.718 3.053

Structure: CC(=O)N[C@H](O)C(=O)Cc1ccccc1

25
C9H11NO3S
C -0.333 3.848 -1.958
O -1.512 -0.263 -1.407
C -0.697 -0.132 -0.526
H -0.564 1.288 1.440
C -1.004 -0.514 0.921
C -0.392 -1.860 1.185
H 1.258 0.562 0.092
C 1.082 -3.509 1.885
H 1.947 -3.926 2.377
C 0.765 -2.122 1.865
H -1.361 3.816 -2.316
C 0.162 -4.264 1.217
S -1.096 -3.300 0.565
H 0.148 -5.331 1.078
H -0.209 4.752 -1.371
N 0.612 1.638 -1.580
H 0.815 1.634 -2.562
H 0.341 3.866 -2.811
C 0.704 0.404 -0.830
O -0.454 0.406 1.829
O -0.572 2.602 0.068
H 1.224 -0.336 -1.434
H 1.341 -1.347 2.344
H -2.094 -0.569 0.997
C -0.111 2.658 -1.068

Structure: CC(=O)NCC(=O)[C@H](O)c1cccs1